Length of the C-S bond by substituent, calculated (gas phase):

| substituent | molecule | length of the C-S bond (Å) |
| --- | --- | --- |
| formyl | O=CCNS(=O)(=O)CS | 1.778 |
| acetyl | CC(=O)CNS(=O)(=O)CS | 1.779 |
| hydroxy | O=S(=O)(CS)NCO | 1.779 |
| mercapto | O=S(=O)(CS)NCS | 1.779 |
| amino | NCNS(=O)(=O)CS | 1.780 |
| benzyl | O=S(=O)(CS)NCCc1ccccc1 | 1.780 |
| bromo | O=S(=O)(CS)NCBr | 1.781 |
| chloro | O=S(=O)(CS)NCCl | 1.781 |
| trifluoromethyl | O=S(=O)(CS)NCC(F)(F)F | 1.782 |
| methoxy | COCNS(=O)(=O)CS | 1.783 |
| cyano | N#CCNS(=O)(=O)CS | 1.783 |
| ethynyl | C#CCNS(=O)(=O)CS | 1.784 |
| nitro | O=[N+]([O-])CNS(=O)(=O)CS | 1.785 |
| tert-butyl | CC(C)(C)CNS(=O)(=O)CS | 1.786 |
| isopropyl | CC(C)CNS(=O)(=O)CS | 1.786 |
| H | CNS(=O)(=O)CS | 1.786 |
| fluoro | O=S(=O)(CS)NCF | 1.786 |
| aminomethyl | NCCNS(=O)(=O)CS | 1.786 |
| methyl | CCNS(=O)(=O)CS | 1.786 |
| cyclopropyl | O=S(=O)(CS)NCC1CC1 | 1.786 |